# Electron affinities of radicals, calculated (isolated molecules, 298.15 K, from a machine-learned potential, ±0.4 kcal/mol)

radical: anion | electron affinity (kcal/mol)
[O]OCC1CC1: [O-]OCC1CC1 | 29.7